**Electron affinities of radicals, computed (gas phase, 298.15 K, ±0.02 eV)**

| radical | anion | electron affinity (eV) |
| --- | --- | --- |
| [C]#CCC=NCC(N)=O | [C-]#CCC=NCC(N)=O | 3.556 |
| C#CCC=N[CH]C(N)=O | C#CCC=N[CH-]C(N)=O | 1.884 |
| C#CCC=NCC([NH])=O | C#CCC=NCC([NH-])=O | 3.103 |
| [O]Nc1ccccc1 | [O-]Nc1ccccc1 | 1.060 |
| O[N]c1ccccc1 | O[N-]c1ccccc1 | 1.323 |
| N#C[CH]CC(N)(O)F | N#C[CH-]CC(N)(O)F | 1.881 |
| N#CCCC(N)([O])F | N#CCCC(N)([O-])F | 3.497 |
| C=CCC(=N[O])[N+](=O)[O-] | C=CCC(=N[O-])[N+](=O)[O-] | 2.829 |